# Geometry (calculated, isolated molecules, Å, at the energy minimum)

23
C9H10O3S
C 2.6228 -2.0931 2.1503
H -2.3930 1.8115 -4.3937
H 0.4893 -2.1771 1.5398
C -2.3431 0.6902 -2.6122
O -0.0490 1.2856 0.8270
H -4.0335 1.3289 -3.6953
H -0.9162 -0.0063 2.1937
C 1.1916 -0.2661 2.2300
H -0.0227 1.3937 2.8287
H -0.3783 1.1614 -3.3068
C -2.9565 1.3104 -3.6175
H -2.9113 0.1897 -1.8386
H -0.5109 -0.4108 -2.4800
C 1.3124 -1.5955 1.9253
O -0.3894 1.2772 -1.2987
C -0.4983 0.5509 -0.1901
C -0.0159 0.5944 2.0936
H 4.5129 -1.2284 2.8745
C 3.4717 -1.1297 2.6191
H 2.9229 -3.1145 1.9763
O -0.9333 -0.5705 -0.1169
C -0.8576 0.6209 -2.4957
S 2.6852 0.3774 2.7870

Structure: C=CCOC(=O)OCc1cccs1